Bonds broken and formed (computed, isolated molecules, 298.15 K, bond dissociation enthalpies in kJ/mol, machine-learned potential, ±2 kJ/mol)

COCC=CCC(N)=O + Cl -> COCC=CCCl + NC=O: ΔH 56.8 kJ/mol
  broken: C-C in COCC=CCC(N)=O 309.9, Cl-H in Cl 431.1
  formed: C-Cl in COCC=CCCl 291.6, C-H in NC=O 392.6

N#CC1CCCC(C#N)N1 + ClCl -> Cl + N#CC1CCC(Cl)C(C#N)N1: ΔH -118.8 kJ/mol
  broken: H-C in N#CC1CCCC(C#N)N1 426.1, Cl-Cl in ClCl 242.0
  formed: H-Cl in Cl 431.1, C-Cl in N#CC1CCC(Cl)C(C#N)N1 355.8

CCC(Cl)CF + Cl -> FCC(Cl)CCl + C: ΔH 22.7 kJ/mol
  broken: C-C in CCC(Cl)CF 381.5, Cl-H in Cl 431.1
  formed: C-Cl in FCC(Cl)CCl 351.9, C-H in C 438.0

OCC1CCC(c2ccccc2)C1 + CCl -> CC1CCC(c2ccccc2)C1 + OCCl: ΔH -10.0 kJ/mol
  broken: C-C in OCC1CCC(c2ccccc2)C1 349.2, C-Cl in CCl 349.7
  formed: C-C in CC1CCC(c2ccccc2)C1 360.8, C-Cl in OCCl 348.1